Reaction enthalpies from bond strengths (calculated, gas phase, 298.15 K, bond dissociation enthalpies in kJ/mol, machine-learned potential, ±2 kJ/mol)

CC(C)(C)CC(=O)OCCl + O -> CC(C)(C)CO + O=COCCl: ΔH 87.4 kJ/mol
  broken: C-C in CC(C)(C)CC(=O)OCCl 398.4, O-H in O 496.4
  formed: C-O in CC(C)(C)CO 397.2, C-H in O=COCCl 410.2